Reaction enthalpies from bond strengths, computed (isolated molecules, 298.15 K, bond dissociation enthalpies in kJ/mol, ±3 kJ/mol)

CN(C)N1CCC(C(N)=O)CC1=O + CCl (chloromethane) → CC(=O)C1CCN(N(C)C)C(=O)C1 + NCl
Broken: C-N in CN(C)N1CCC(C(N)=O)CC1=O 417, C-Cl in CCl (chloromethane) 350
Formed: C-C in CC(=O)C1CCN(N(C)C)C(=O)C1 355, N-Cl in NCl 256
ΔH = 767 - 611 = 156 kJ/mol